Tautomers (calculated, gas phase, 298.15 K, from a machine-learned potential, ±0.016 eV):

tautomer A: tautomer B; ΔH (A to B) (eV); ΔG (A to B) (eV); B at equilibrium (%)
OOC=C(O)CCl: O=C(CCl)COO; -0.398; -0.376; >99
OOCC(O)=CCl: O=C(CCl)COO; -0.312; -0.303; >99
[O-][N+](O)=C=C(O)CCl: O=C(CCl)C[N+](=O)[O-]; -1.950; -1.925; >99
O=[N+]([O-])CC(O)=CCl: O=C(CCl)C[N+](=O)[O-]; -0.214; -0.226; >99
[O-][N+](O)=CC(O)=CCl: O=C(CCl)C[N+](=O)[O-]; -0.513; -0.547; >99
O=C(C=[N+]([O-])O)CCl: O=C(CCl)C[N+](=O)[O-]; -0.123; -0.171; >99
OC(=CF)CC1CC1: O=C(CF)CC1CC1; -0.392; -0.426; >99
OC(=CC1CC1)CF: O=C(CF)CC1CC1; -0.349; -0.366; >99